Bond strengths (calculated, gas phase, 298.15 K, from a machine-learned potential, ±2 kJ/mol)

**N#Cc1cc(-c2ccccc2)nc(C(F)(F)F)c1**

bond: radicals formed; bond dissociation enthalpy (kJ/mol)
C-C: [C]#N + FC(F)(F)c1c[c]cc(-c2ccccc2)n1; 545.2
C-C: N#Cc1c[c]nc(C(F)(F)F)c1 + phenyl radical ([c]1ccccc1); 487.8
C-C: N#Cc1c[c]nc(-c2ccccc2)c1 + F[C](F)F; 432.5
C-F: N#Cc1cc([C](F)F)nc(-c2ccccc2)c1 + fluorine atom ([F]); 494.7
C-H: N#Cc1[c]c(-c2ccccc2)nc(C(F)(F)F)c1 + hydrogen atom ([H]); 477.0
C-H: N#Cc1cc(-c2[c]cccc2)nc(C(F)(F)F)c1 + hydrogen atom ([H]); 478.9
C-H: N#Cc1cc(-c2c[c]ccc2)nc(C(F)(F)F)c1 + hydrogen atom ([H]); 472.9
C-H: N#Cc1cc(-c2cc[c]cc2)nc(C(F)(F)F)c1 + hydrogen atom ([H]); 473.5
C-H: N#Cc1[c]c(C(F)(F)F)nc(-c2ccccc2)c1 + hydrogen atom ([H]); 488.9

**CC(C)(C)C(COC(F)(F)F)=NO**

C-C: methyl radical ([CH3]) + C[C](C)C(COC(F)(F)F)=NO; 307.4
C-C: tert-butyl radical (C[C](C)C) + ON=[C]COC(F)(F)F; 392.3
C-C: CC(C)(C)[C]=NO + [CH2]OC(F)(F)F; 385.5
C-O: [CH2]C(=NO)C(C)(C)C + [O]C(F)(F)F; 348.9
C-O: CC(C)(C)C(C[O])=NO + F[C](F)F; 432.5
C-F: CC(C)(C)C(CO[C](F)F)=NO + fluorine atom ([F]); 536.4
N-O: CC(C)(C)C(=[N])COC(F)(F)F + hydroxyl radical ([OH]); 256.8
C-H: [CH2]C(C)(C)C(COC(F)(F)F)=NO + hydrogen atom ([H]); 426.3
C-H: CC(C)(C)C([CH]OC(F)(F)F)=NO + hydrogen atom ([H]); 360.3
O-H: CC(C)(C)C(COC(F)(F)F)=N[O] + hydrogen atom ([H]); 346.4

**C=CC(=N)CC(=C)C**

C-C: vinyl radical ([CH]=C) + C=C(C)C[C]=N; 426.7
C-C: C=C[C]=N + [CH2]C(=C)C; 316.9
C-C: [CH2]C(=N)C=C + C=[C]C; 379.8
C-C: C=[C]CC(=N)C=C + methyl radical ([CH3]); 418.0
C-H: [CH]=CC(=N)CC(=C)C + hydrogen atom ([H]); 462.3
C-H: C=[C]C(=N)CC(=C)C + hydrogen atom ([H]); 440.5
N-H: C=CC(=[N])CC(=C)C + hydrogen atom ([H]); 383.5
C-H: C=CC(=N)[CH]C(=C)C + hydrogen atom ([H]); 366.6
C-H: [CH]=C(C)CC(=N)C=C + hydrogen atom ([H]); 469.8
C-H: [CH2]C(=C)CC(=N)C=C + hydrogen atom ([H]); 370.5